Computed bonds broken and formed (isolated molecules, 298.15 K, bond dissociation enthalpies in kJ/mol, from a machine-learned potential, ±2 kJ/mol)

CCCNc1ccccc1 + hydrogen sulfide, S → thiophenol, Sc1ccccc1 + CCCN: ΔH 17.1 kJ/mol
  broken: C-N in CCCNc1ccccc1 418.7, S-H in hydrogen sulfide, S 380.5
  formed: C-S in thiophenol, Sc1ccccc1 366.4, N-H in CCCN 415.7

CCNc1cccc(C(=O)O)c1 + ammonia, N → NCNc1cccc(C(=O)O)c1 + methane, C: ΔH 16.5 kJ/mol
  broken: C-C in CCNc1cccc(C(=O)O)c1 341.0, N-H in ammonia, N 448.6
  formed: C-N in NCNc1cccc(C(=O)O)c1 335.1, C-H in methane, C 438.0